## Tautomers, calculated (gas phase, 298.15 K, machine-learned potential, ±0.9 kcal/mol)

tautomer A: tautomer B; ΔH (A to B) (kcal/mol); ΔG (A to B) (kcal/mol)
COC(O)=COc1nnnn1C=C(O)c1sncc1Br: COC(=O)COc1nnnn1CC(=O)c1sncc1Br; -28.4; -28.3
COC(O)=COc1nnnn1CC(=O)c1sncc1Br: COC(=O)COc1nnnn1CC(=O)c1sncc1Br; -28.3; -27.4
COC(=O)COc1nnnn1C=C(O)c1sncc1Br: COC(=O)COc1nnnn1CC(=O)c1sncc1Br; -3.6; -3.8
COC(O)=CP(C)C1(O)CCCC1: COC(=O)CP(C)C1(O)CCCC1; -23.8; -23.8